Calculated bond dissociation enthalpies (isolated molecules, 298.15 K, some bonds left out, ±0.02 eV):

N#Cc1ccc2nc(N)[nH]c2c1

bond	radicals formed	bond dissociation enthalpy (eV)
N-H	N#Cc1ccc2c(c1)[N]C(N)=N2 + [H]	3.857
N-H	N#Cc1ccc2nc([NH])[nH]c2c1 + [H]	3.870
C-N	N#Cc1ccc2n[c][nH]c2c1 + [NH2]	4.905
C-H	N#Cc1[c]cc2nc(N)[nH]c2c1 + [H]	4.974
C-H	N#Cc1[c]c2[nH]c(N)nc2cc1 + [H]	4.991
C-H	N#Cc1c[c]c2nc(N)[nH]c2c1 + [H]	4.992
C-C	[C]#N + Nc1nc2cc[c]cc2[nH]1	5.884

CC(=O)c1ncnnc1C(=O)C1(C(C)=O)OCCC1F

bond	radicals formed	bond dissociation enthalpy (eV)
C-C	CC(=O)c1ncnnc1C(=O)[C]1OCCC1F + C[C]=O	2.904
C-C	[CH3] + CC(=O)C1(C(=O)c2nncnc2[C]=O)OCCC1F	3.465
C-C	CC(=O)c1ncnnc1C(=O)C1([C]=O)OCCC1F + [CH3]	3.854
C-C	C[C]=O + CC(=O)C1(C(=O)c2[c]ncnn2)OCCC1F	3.869
C-C	CC(=O)c1[c]nncn1 + CC(=O)C1([C]=O)OCCC1F	4.133
C-H	[CH2]C(=O)c1ncnnc1C(=O)C1(C(C)=O)OCCC1F + [H]	4.140
C-H	CC(=O)c1ncnnc1C(=O)C1(C(C)=O)O[CH]CC1F + [H]	4.152
C-H	[CH2]C(=O)C1(C(=O)c2nncnc2C(C)=O)OCCC1F + [H]	4.189
C-H	CC(=O)c1ncnnc1C(=O)C1(C(C)=O)OC[CH]C1F + [H]	4.335
C-H	CC(=O)c1ncnnc1C(=O)C1(C(C)=O)OCC[C]1F + [H]	4.475
C-H	CC(=O)c1n[c]nnc1C(=O)C1(C(C)=O)OCCC1F + [H]	4.811
C-F	CC(=O)c1ncnnc1C(=O)C1(C(C)=O)[CH]CCO1 + [F]	4.841

O=C(OCCl)OCC(F)(F)F

bond	radicals formed	bond dissociation enthalpy (eV)
C-Cl	[CH2]OC(=O)OCC(F)(F)F + [Cl]	3.591
C-O	[O]C(=O)OCC(F)(F)F + [CH2]Cl	3.802
C-O	[O]C(=O)OCCl + [CH2]C(F)(F)F	3.847
C-C	[CH2]OC(=O)OCCl + F[C](F)F	4.170
C-O	O=[C]OCC(F)(F)F + [O]CCl	4.303
C-H	O=C(O[CH]Cl)OCC(F)(F)F + [H]	4.319
C-H	O=C(O[CH]C(F)(F)F)OCCl + [H]	4.375
C-O	O=[C]OCCl + [O]CC(F)(F)F	4.418
C-F	O=C(OCCl)OC[C](F)F + [F]	5.491